A distorted molecule: calculated positions (Å) and forces (eV/Å, ±0.009); atoms in the order of the SMILES, hydrogens last

# N#CC[C@H](N)CF

Energy above the relaxed shape: 0.405 eV

atom,x (Å),y (Å),z (Å),Fx (eV/Å),Fy (eV/Å),Fz (eV/Å)
N1,0.506,-0.307,-3.168,2.052,-1.392,-3.966
C2,0.055,0.057,-2.209,-2.394,1.256,3.861
C3,-0.587,0.398,-0.943,0.094,1.857,0.006
C4,0.338,0.051,0.227,-0.950,-0.370,-0.572
N5,0.497,-1.400,0.295,-0.998,1.151,1.037
C6,-0.311,0.510,1.482,-0.088,-2.669,3.189
F7,-0.454,1.829,1.551,-0.132,2.096,-0.307
H8,-1.545,-0.081,-0.844,-0.212,-0.613,-0.060
H9,-0.849,1.503,-0.932,0.637,-1.191,-0.033
H10,1.244,0.603,0.091,0.831,0.304,-0.087
H11,0.822,-1.737,-0.559,0.519,-0.676,-1.743
H12,1.207,-1.610,0.953,0.643,-0.319,0.791
H13,-1.309,0.034,1.642,0.615,0.242,-0.462
H14,0.286,0.193,2.430,-0.619,0.324,-1.652

Bond to hydrogen, length, relaxed length, force on H away from its neighbour:
C3–H8 1.076 1.090 0.456
C3–H9 1.136 1.088 -1.306
C4–H10 1.070 1.095 0.872
N5–H11 0.974 1.013 1.935
N5–H12 0.991 1.012 1.054
C6–H13 1.117 1.089 -0.719
C6–H14 1.164 1.090 -1.751